**Vibrations (calculated, isolated molecules, harmonic)**

**CC(C)C[C@@H](N)CCl, C6H14ClN**

Frequencies (harmonic, cm-1): 61, 73, 124, 145, 230, 250, 256, 276, 297, 350, 406, 428, 470, 534, 752, 836, 848, 871, 898, 933, 973, 975, 1016, 1032, 1128, 1131, 1187, 1201, 1208, 1267, 1272, 1297, 1329, 1374, 1380, 1404, 1410, 1421, 1431, 1473, 1479, 1495, 1501, 1512, 1517, 1658, 2986, 3009, 3024, 3026, 3030, 3065, 3089, 3098, 3104, 3109, 3112, 3158, 3503, 3588
Zero-point energy: 124.4 kcal/mol
Entropy at 298.15 K (vibrations below 60 cm^-1 counted as 60): 414.4 J/(mol K)
Rotational constants (GHz): 4.019, 0.658, 0.641

**CS(=O)(=O)c1cnc(O)cc1OC(=O)[C@H]1C[C@@H](C(F)(F)F)C1, C12H12F3NO5S**

Frequencies (harmonic, cm-1): 13, 27, 39, 63, 74, 77, 94, 122, 158, 176, 182, 203, 213, 217, 232, 261, 284, 302, 313, 359, 363, 387, 404, 423, 467, 503, 520, 525, 538, 556, 580, 596, 611, 643, 663, 677, 732, 754, 758, 784, 789, 820, 837, 885, 916, 964, 969, 971, 982, 988, 998, 1046, 1054, 1076, 1105, 1121, 1151, 1165, 1178, 1189, 1205, 1233, 1238, 1248, 1262, 1277, 1280, 1285, 1305, 1312, 1354, 1363, 1378, 1404, 1440, 1455, 1469, 1473, 1478, 1508, 1517, 1623, 1655, 1810, 3060, 3087, 3100, 3106, 3120, 3157, 3163, 3173, 3186, 3198, 3232, 3780
Zero-point energy: 153.0 kcal/mol
Entropy at 298.15 K (vibrations below 60 cm^-1 counted as 60): 613.3 J/(mol K)
Rotational constants (GHz): 0.552, 0.129, 0.113